Geometry (computed, gas phase, Å, at the energy minimum)

**CN(C)c1cnccc1F, C7H9FN2**

Rotational constants (GHz): 2.241, 1.177, 0.839

19
C7H9FN2
C -0.31 2.02 -0.89
N -0.75 1.00 0.05
C -0.87 1.52 1.40
C -0.15 -0.26 -0.13
C -0.48 -1.00 -1.27
N -0.00 -2.20 -1.58
C 0.84 -2.76 -0.71
C 1.24 -2.14 0.47
C 0.75 -0.88 0.73
F 1.17 -0.25 1.84
H -0.29 1.62 -1.90
H -1.02 2.85 -0.87
H 0.69 2.41 -0.64
H 0.06 1.94 1.79
H -1.21 0.73 2.07
H -1.63 2.30 1.39
H -1.19 -0.57 -1.97
H 1.21 -3.75 -0.96
H 1.93 -2.61 1.16

**C#CCC[C@H](O)[C@H](O)OC, C7H12O3**

Rotational constants (GHz): 2.656, 0.595, 0.530

22
C7H12O3
C -1.35 -4.25 0.45
C -0.60 -3.34 0.69
C 0.29 -2.22 0.94
C -0.03 -1.02 0.05
C 0.90 0.15 0.33
O 0.77 0.63 1.66
C 0.68 1.32 -0.62
O 1.60 2.34 -0.37
O -0.64 1.74 -0.41
C -1.04 2.78 -1.29
H -2.01 -5.06 0.26
H 1.33 -2.53 0.78
H 0.22 -1.92 1.99
H -1.06 -0.71 0.20
H 0.07 -1.31 -1.00
H 1.94 -0.16 0.23
H -0.11 1.00 1.73
H 0.82 1.03 -1.66
H 1.67 2.41 0.58
H -2.06 3.03 -1.04
H -0.99 2.43 -2.33
H -0.40 3.65 -1.18

**N#Cc1ccc([C@](O)(C#N)C[SiH3])cc1, C10H10N2OSi**

Rotational constants (GHz): 1.088, 0.357, 0.341

24
C10H10N2OSi
N 0.73 -2.92 -4.39
C 0.45 -2.32 -3.45
C 0.10 -1.57 -2.27
C -0.03 -0.18 -2.35
C -0.37 0.54 -1.22
C -0.58 -0.11 -0.01
C -0.89 0.65 1.28
O -1.89 -0.01 2.03
C -1.36 2.02 0.96
N -1.73 3.09 0.72
C 0.34 0.72 2.18
Si 1.91 1.42 1.40
C -0.45 -1.50 0.06
C -0.12 -2.23 -1.06
H 0.13 0.32 -3.30
H -0.48 1.62 -1.29
H -2.69 -0.07 1.50
H 0.08 1.30 3.06
H 0.55 -0.30 2.51
H 2.47 0.46 0.44
H 1.62 2.69 0.71
H 2.88 1.66 2.49
H -0.63 -2.00 1.01
H -0.02 -3.30 -1.01